Calculated geometry (gas phase, Å, at the energy minimum)

30
C13H15NO
C -0.909 -0.098 2.683
H 0.702 0.265 -1.099
H -5.905 0.415 -0.635
C 3.188 -0.532 -2.844
C 1.351 0.393 -0.239
C -3.949 0.049 -0.311
H 1.521 0.448 1.838
C 0.843 0.344 0.996
H 4.938 0.718 -2.280
H -4.260 -0.471 2.406
C -3.240 -0.273 2.109
H -5.428 0.631 0.998
C -1.596 0.179 0.402
C -2.920 -0.019 0.774
H 2.673 0.317 -3.270
O -3.658 -0.077 -1.485
C 4.551 -0.290 -2.249
H 3.015 -1.469 -3.350
H -1.392 0.369 -0.642
H -2.467 -0.514 4.095
C 2.805 0.588 -0.537
H 2.939 1.515 -1.104
H 3.334 -1.517 -0.878
N -5.240 0.237 0.097
H 5.293 -1.066 -2.353
C -2.229 -0.311 3.060
C -0.568 0.142 1.348
H 3.360 0.702 0.397
H -0.125 -0.128 3.429
C 3.374 -0.546 -1.354

Structure: NC(=O)c1cccc(/C=C/CC2CC2)c1

30
C13H15NO
H 3.564 2.570 2.173
C 1.629 1.787 2.658
H -2.241 -0.286 3.393
H 1.694 1.983 3.718
C 2.662 2.115 1.790
C -2.002 -1.876 -2.813
O -0.675 1.402 4.231
H 0.445 -1.296 -0.438
C -2.091 -2.584 -1.488
H 0.735 -0.047 -3.227
H -1.391 -0.613 1.939
H -1.337 -2.292 -3.557
C -0.627 0.891 3.128
C 0.737 -0.038 -2.143
C 0.467 1.206 2.157
C 1.385 1.270 -0.091
H -2.899 -1.424 -3.207
H -0.582 0.581 0.390
N -1.583 0.015 2.697
C 1.282 1.028 -1.540
H -3.049 -2.606 -0.992
C 0.137 -1.242 -1.482
C 0.346 0.961 0.791
H -1.882 -0.409 -1.183
H 1.726 1.790 -2.169
H -1.487 -3.469 -1.353
H 0.525 -2.140 -1.973
C -1.370 -1.271 -1.593
H 3.343 2.129 -0.244
C 2.538 1.865 0.429

Structure: NC(=O)c1cccc(/C=C\CC2CC2)c1

14
C5H5NO2S
O -2.424 0.259 -0.704
C 0.476 0.461 -1.287
N 2.001 -0.119 0.290
C -1.617 -0.047 0.147
H -3.069 -0.566 1.603
O 0.712 -0.292 0.789
S 3.208 0.689 -1.962
H 4.119 0.348 -1.043
H -1.561 -1.519 1.690
C 1.845 0.327 -0.936
C -0.170 0.058 -0.165
H -1.568 0.134 2.271
C -1.989 -0.531 1.517
H 0.039 0.798 -2.209

Structure: CC(=O)c1cc(S)no1